A relaxed molecule: calculated positions (bohr); atoms in the order of the SMILES, hydrogens last

CN(C)CSC(=O)CCC#N:

Bonds of each atom but hydrogen, with their lengths:
C1: N2 2.741, H12 2.076, H13 2.057, H14 2.058
N2: C1 2.741, C3 2.747, C4 2.685
C3: N2 2.747, H15 2.074, H16 2.057, H17 2.054
C4: N2 2.685, S5 3.526, H18 2.054, H19 2.053
S5: C4 3.526, C6 3.329
C6: S5 3.329, O7 2.283, C8 2.869
O7: C6 2.283
C8: C6 2.869, C9 2.889, H20 2.062, H21 2.056
C9: C8 2.889, C10 2.766, H22 2.057, H23 2.056
C10: C9 2.766, N11 2.184
N11: C10 2.184

Double bond: C6=O7
Triple bond: C10#N11

atom x y z
C1 -1.890 -5.612 -0.465
N2 0.563 -4.433 -0.139
C3 0.750 -3.114 2.263
C4 1.317 -2.953 -2.249
S5 -0.689 -0.140 -2.955
C6 1.071 2.227 -1.412
O7 3.060 1.889 -0.343
C8 -0.140 4.824 -1.547
C9 0.117 6.183 0.989
C10 -1.285 4.861 2.973
N11 -2.415 3.762 4.485
H12 -3.437 -4.227 -0.477
H13 -2.216 -6.929 1.081
H14 -1.928 -6.661 -2.235
H15 -0.642 -1.587 2.441
H16 0.429 -4.461 3.784
H17 2.629 -2.308 2.464
H18 1.241 -4.075 -3.968
H19 3.199 -2.182 -1.966
H20 0.867 5.895 -2.993
H21 -2.111 4.674 -2.114
H22 2.099 6.255 1.536
H23 -0.591 8.108 0.850